Vibrations of CC(=O)OC(C)OC(C)=O, C6H10O4, calculated (isolated molecules, harmonic)

Harmonic vibrations (cm^-1): 35, 56, 57, 90, 95, 135, 186, 222, 257, 317, 334, 455, 474, 526, 606, 613, 632, 677, 872, 891, 955, 981, 1034, 1036, 1072, 1073, 1124, 1157, 1188, 1257, 1297, 1383, 1398, 1412, 1419, 1436, 1480, 1481, 1487, 1488, 1497, 1499, 1806, 1819, 3060, 3067, 3067, 3133, 3142, 3143, 3150, 3155, 3183, 3184
Zero-point energy: 4.376 eV
Entropy at 298.15 K (vibrations below 60 cm^-1 counted as 60): 449.9 J/(mol K)
Rotational constants (GHz): 2.138, 0.872, 0.725